# Binding of pairs of molecules (computed, isolated molecules, best geometry found, against the relaxed molecules far apart, from a machine-learned potential, ±0.4 kJ/mol)

pair,binding energy (kJ/mol),closest contact
C#CC[C@@H]1C=N1 with bromomethane (CBr),16,N···H 2.41 Å
Br/C=C/[C@@H]1CO1 with trimethylamine (CN(C)C),21,H···N 2.21 Å
C=C(N)C1CC1 with dimethyl sulfide (CSC),25,H···H 2.49 Å

16
C#CC[C@@H]1C=N1 and CBr, binding energy 16 kJ/mol
C -2.33 -2.65 1.33
C -1.40 -1.93 1.06
C -0.28 -1.06 0.70
C -0.48 -0.46 -0.67
C 0.03 -1.09 -1.87
N 0.79 -0.15 -1.50
H -3.14 -3.28 1.58
H 0.65 -1.63 0.71
H -0.19 -0.26 1.43
H -1.27 0.28 -0.76
H -0.02 -1.82 -2.65
C 1.69 2.81 0.02
Br 0.09 2.82 1.13
H 1.64 3.69 -0.61
H 1.67 1.90 -0.57
H 2.54 2.84 0.68

24
Br/C=C/[C@@H]1CO1 and CN(C)C, binding energy 21 kJ/mol
Br 0.12 3.55 -0.17
C -0.67 1.89 -0.60
C -1.92 1.81 -1.04
C -2.55 0.50 -1.35
C -3.00 -0.40 -0.29
O -1.80 -0.67 -1.02
H -0.00 1.05 -0.44
H -2.53 2.69 -1.19
H -3.06 0.44 -2.30
H -3.81 -1.09 -0.48
H -2.84 -0.10 0.74
C 1.57 -1.56 -0.48
N 1.47 -0.38 0.36
C 2.79 0.09 0.75
C 0.67 -0.67 1.54
H 2.06 -2.40 0.04
H 2.16 -1.33 -1.37
H 0.58 -1.87 -0.79
H 3.37 0.33 -0.14
H 2.69 1.00 1.34
H 3.34 -0.65 1.34
H 1.13 -1.45 2.17
H 0.57 0.23 2.14
H -0.32 -1.00 1.23

24
C=C(N)C1CC1 and CSC, binding energy 25 kJ/mol
C 0.47 -1.26 -1.09
C 0.88 -0.20 -0.39
N 0.04 0.86 -0.04
C 2.25 -0.05 0.16
C 3.42 -0.76 -0.44
C 3.28 0.72 -0.64
H 1.12 -2.10 -1.25
H -0.53 -1.30 -1.51
H 0.50 1.76 -0.05
H -0.84 0.88 -0.54
H 2.28 0.12 1.23
H 4.19 -1.11 0.23
H 3.24 -1.40 -1.29
H 3.95 1.38 -0.12
H 2.98 1.05 -1.63
C -3.31 1.48 0.96
S -3.35 0.23 -0.33
C -2.75 -1.16 0.64
H -3.99 1.21 1.77
H -3.64 2.42 0.52
H -2.30 1.59 1.35
H -2.72 -2.03 -0.02
H -1.74 -0.96 1.01
H -3.42 -1.37 1.47